**Enthalpies of isomers (computed, isolated molecules, 298.15 K)**

**C12H14BrNO (±0.011 eV)**

isomer: enthalpy above the lowest of these (eV)
CN(C)[C@@H]1c2ccccc2C[C@H]1C(=O)Br: 0.000
CN(C)[C@@H]1c2ccccc2C[C@@H]1C(=O)Br: 0.056

**C8H9N7O4S (±0.04 eV)**

COC(=O)c1nsnc1[C@@H](c1nn[nH]n1)[C@@H](O)C(N)=O: 0.000
CN/C(=N/O)Nc1ncoc1S(=O)(=O)c1cnnnc1: 4.266

**C6H9NO4 (±0.009 eV)**

CC(=O)C[C@@H](O)/C=C/[N+](=O)[O-]: 0.000
CC(=O)C[C@@H](O)/C=C\[N+](=O)[O-]: 0.081

**C15H19BN2O6 (±0.04 eV)**

N#C[C@@H]1C[C@H](COB(O)OCCO)C[C@@H]1OC(=O)c1ccccn1: 0.000
CC(C)OCc1cc(C(=O)OC#N)c2c(n1)C[C@@H](OB(O)O)[C@H]2C: 0.095
CC(=O)[C@@]1(NC(=O)c2ccccc2)O[C@@H]1C(=O)CN(C)CB(O)O: 1.729

**C7H11NO2 (±0.009 eV)**

O=C(O)C/C=N/CC1CC1: 0.000
O=C(O)C/C=N\CC1CC1: 0.233

**C5H8ClNO2 (±0.008 eV)**

COC(=O)C/N=C/CCl: 0.000
COC(=O)C/N=C\CCl: 0.095

**C8H11F3N2 (±0.02 eV)**

CC(C)(C)c1nc(C(F)(F)F)c[nH]1: 0.000
CC(C)(C)c1c[nH]c(C(F)(F)F)n1: 0.133
CC(C)(C)c1cc(C(F)(F)F)n[nH]1: 0.609

**C15H21NO2 (±0.012 eV)**

NC(=O)[C@@H]1CC[C@@H](CO)[C@H](Cc2ccccc2)C1: 0.000
NC(=O)[C@@H]1CC[C@H](CO)[C@@H](Cc2ccccc2)C1: 0.052
NC(=O)[C@@H]1CC[C@H](CO)[C@H](Cc2ccccc2)C1: 0.074
NC(=O)[C@@H]1CC[C@@H](CO)[C@@H](Cc2ccccc2)C1: 0.108